Distorted molecules: calculated positions (Å) and forces (eV/Å, ±0.009); atoms in the order of the SMILES, hydrogens last

## C[S@](=O)COC(=O)/C=C\C1CCC1

Energy above the relaxed shape: 0.467 eV

27
positions, forces
C 2.758 -1.191 0.978 0.008 -0.014 -0.038
S 1.431 -2.124 1.742 -0.038 -0.045 -0.013
O 0.549 -2.579 0.640 0.036 0.009 0.038
C 0.598 -0.720 2.543 -0.100 0.112 -0.117
O 0.151 0.221 1.592 -0.628 -0.740 -0.085
C 0.886 1.357 1.461 -7.145 -1.945 -5.927
O 1.728 1.617 2.136 8.172 2.582 6.521
C 0.431 2.192 0.340 -0.389 -0.054 -0.432
C -0.255 1.777 -0.737 0.050 0.128 -0.014
C -0.751 0.417 -1.076 -0.014 -0.032 0.021
C -1.076 0.098 -2.553 -0.012 0.001 -0.014
C -2.279 -0.733 -2.058 0.014 0.034 0.006
C -2.231 0.079 -0.746 0.008 -0.021 -0.011
H 3.309 -0.639 1.736 0.027 0.000 0.019
H 3.398 -1.920 0.488 -0.011 0.021 0.008
H 2.331 -0.519 0.237 -0.009 0.001 -0.005
H 1.273 -0.275 3.273 0.013 -0.025 0.028
H -0.284 -1.141 3.020 0.038 -0.005 0.010
H 0.751 3.221 0.415 -0.004 0.011 0.010
H -0.487 2.544 -1.473 -0.001 -0.014 -0.001
H -0.125 -0.369 -0.657 -0.017 0.021 -0.002
H -0.310 -0.398 -3.144 0.008 -0.011 -0.009
H -1.411 0.995 -3.077 0.001 0.003 0.003
H -3.194 -0.703 -2.643 -0.007 -0.004 -0.003
H -1.992 -1.767 -1.882 -0.001 -0.020 0.001
H -2.413 -0.435 0.195 0.000 0.009 0.003
H -2.857 0.970 -0.807 0.001 0.000 0.002

Bond to hydrogen, length, relaxed length, force on H away from its neighbour:
C1–H14 1.088 1.088 0.027
C1–H15 1.087 1.087 -0.024
C1–H16 1.088 1.088 0.008
C4–H17 1.089 1.089 0.017
C4–H18 1.088 1.088 -0.024
C8–H19 1.080 1.080 0.010
C9–H20 1.088 1.088 -0.009
C10–H21 1.089 1.089 -0.026
C11–H22 1.087 1.087 0.016
C11–H23 1.092 1.092 0.001
C12–H24 1.086 1.086 0.007
C12–H25 1.087 1.087 0.019
C13–H26 1.088 1.088 -0.002
C13–H27 1.091 1.091 -0.001

## CO[C@H](O)C(=O)CO

Energy above the relaxed shape: 6.004 eV

16
positions, forces
C -1.875 -1.551 -0.726 6.184 -8.411 6.300
O -0.651 -0.972 0.247 -2.341 -3.105 -2.674
C -0.172 -0.034 -0.540 -2.633 3.987 -5.957
O 0.203 -0.160 -1.928 -6.509 -1.960 -0.586
C 0.930 0.676 -0.062 3.568 -0.117 8.458
O 2.091 0.641 -0.397 -0.524 0.686 -1.228
C 0.690 0.997 1.646 6.505 13.982 -10.518
O 1.881 1.603 2.172 -0.476 -0.984 -1.138
H -2.077 -2.536 -0.008 -0.079 2.791 -1.973
H -2.556 -0.922 -0.753 -6.088 6.048 0.464
H -1.715 -1.943 -1.676 1.735 -0.184 -1.527
H -0.978 0.673 -0.904 0.026 0.142 1.861
H 1.067 -0.217 -1.975 6.891 -0.788 -0.493
H -0.124 1.690 1.421 0.042 0.708 1.117
H 0.361 0.296 2.018 -5.100 -12.868 7.034
H 2.597 1.461 1.490 -1.203 0.075 0.863

Bond to hydrogen, length, relaxed length, force on H away from its neighbour:
C1–H9 1.236 1.084 -3.359
C1–H10 0.927 1.093 8.559
C1–H11 1.040 1.089 1.731
C3–H12 1.132 1.097 -0.528
O4–H13 0.867 0.966 6.944
C7–H14 1.092 1.095 0.188
C7–H15 0.859 1.094 15.499
O8–H16 0.999 0.964 -1.462

## O=CCC(=O)/C=C(\O)c1ccc([N+](=O)[O-])cc1

Energy above the relaxed shape: 4.333 eV

26
positions, forces
O -0.532 -5.085 -1.624 7.395 2.665 0.011
C 0.741 -4.555 -1.486 -13.119 -2.287 7.156
C 0.995 -3.938 -0.028 2.540 -2.125 -3.197
C 1.533 -2.603 -0.307 -2.263 4.967 0.376
O 2.579 -2.276 -0.909 -0.371 -1.355 0.567
C 0.554 -1.456 0.064 4.512 0.947 -2.601
C 0.950 -0.115 -0.302 -6.205 -3.015 4.772
O 2.025 0.206 -0.774 5.700 0.777 -2.794
C 0.132 1.071 0.165 -4.001 -5.537 -1.527
C 0.641 2.279 0.173 6.916 -0.816 -1.640
C -0.066 3.298 0.421 -6.776 8.788 2.281
C -1.542 3.221 0.676 5.069 -4.616 -1.285
N -2.230 4.314 0.995 -5.888 2.831 1.909
O -3.462 4.182 1.279 1.047 -0.994 -0.490
O -1.778 5.419 1.061 2.407 1.630 -0.392
C -2.152 1.954 0.647 1.990 0.785 -0.979
C -1.294 0.896 0.287 -0.220 -1.127 1.430
H 1.375 -4.492 -2.194 4.604 0.282 -5.137
H 1.870 -4.568 0.206 -0.308 0.071 0.816
H 0.163 -4.017 0.646 -0.204 -0.023 -0.126
H -0.357 -1.633 0.499 -1.797 -0.434 0.951
H 2.562 -0.626 -0.945 -0.270 0.075 -0.020
H 1.721 2.424 -0.103 -1.150 -0.268 0.499
H 0.257 4.410 0.490 -0.056 -2.236 -0.294
H -3.206 1.888 0.767 -0.500 -0.342 0.179
H -1.773 -0.132 0.324 0.946 1.358 -0.462

Bond to hydrogen, length, relaxed length, force on H away from its neighbour:
C2–H18 0.952 1.102 6.902
C3–H19 1.103 1.091 -0.112
C3–H20 1.074 1.086 0.081
C6–H21 1.025 1.077 2.076
O8–H22 1.005 0.996 -0.203
C10–H23 1.124 1.079 -1.262
C11–H24 1.160 1.078 -2.177
C16–H25 1.063 1.079 0.537
C17–H26 1.135 1.080 -1.645

## COc1ccc(C#CC[S@](C)=O)cc1

Energy above the relaxed shape: 0.373 eV

26
positions, forces
C 2.259 2.548 -3.864 -4.697 -2.126 3.516
O 2.874 2.002 -2.712 -0.066 -0.071 0.117
C 2.056 1.472 -1.768 0.026 0.022 -0.028
C 2.693 0.949 -0.640 0.032 0.008 0.002
C 1.949 0.390 0.380 0.005 -0.014 0.012
C 0.549 0.340 0.299 -0.004 0.000 0.019
C -0.220 -0.237 1.356 -0.002 -0.004 0.004
C -0.866 -0.709 2.264 -0.010 0.003 0.010
C -1.650 -1.356 3.297 0.027 -0.004 -0.024
S -2.065 -3.082 2.850 -0.011 -0.003 0.018
C -3.118 -2.666 1.457 -0.026 0.004 0.019
O -2.960 -3.566 3.925 0.011 0.002 -0.011
C -0.074 0.864 -0.832 0.027 -0.002 -0.002
C 0.668 1.428 -1.865 0.003 0.002 -0.014
H 2.969 2.878 -4.409 4.878 2.248 -3.717
H 1.702 1.787 -4.412 -0.081 -0.023 0.058
H 1.590 3.370 -3.601 -0.075 -0.044 0.040
H 3.771 0.995 -0.586 -0.027 -0.005 -0.001
H 2.444 -0.013 1.252 -0.008 0.004 -0.010
H -1.099 -1.443 4.232 -0.004 0.000 0.002
H -2.597 -0.852 3.493 -0.008 0.003 0.001
H -3.478 -3.606 1.047 -0.001 0.001 0.000
H -2.540 -2.122 0.713 0.005 0.000 -0.005
H -3.954 -2.074 1.829 0.023 -0.008 -0.014
H -1.151 0.833 -0.905 -0.022 0.001 -0.001
H 0.154 1.824 -2.727 0.008 0.001 0.009

Bond to hydrogen, length, relaxed length, force on H away from its neighbour:
C1–H15 0.954 1.084 6.532
C1–H16 1.091 1.091 0.028
C1–H17 1.092 1.092 0.022
C4–H18 1.080 1.080 -0.027
C5–H19 1.081 1.081 -0.013
C9–H20 1.089 1.089 0.000
C9–H21 1.091 1.091 0.009
C11–H22 1.087 1.087 -0.001
C11–H23 1.088 1.088 0.006
C11–H24 1.090 1.090 -0.027
C13–H25 1.080 1.080 0.022
C14–H26 1.079 1.079 -0.011

## C[C@H]1COC(=O)C1

Energy above the relaxed shape: 0.237 eV

15
positions, forces
C 0.861 -0.886 -1.327 0.968 0.868 0.559
C -0.116 -0.030 -0.563 -0.145 2.199 0.244
C -1.001 -0.769 0.404 0.292 -0.348 0.366
O -1.423 0.176 1.398 -0.996 -1.523 -0.118
C -0.571 1.156 1.459 1.141 2.900 0.330
O -0.688 2.095 2.206 -0.174 -0.361 0.218
C 0.512 1.043 0.430 -0.026 -2.029 -0.981
H 0.342 -1.606 -1.916 -0.267 -0.570 -0.641
H 1.509 -0.244 -1.967 -0.470 -0.602 0.338
H 1.505 -1.420 -0.607 -0.163 0.165 -0.358
H -0.788 0.568 -1.236 0.627 -0.634 0.296
H -1.884 -1.183 -0.020 -0.688 -0.291 -0.418
H -0.452 -1.570 0.890 0.127 -0.124 0.205
H 1.410 0.631 0.903 -0.082 -0.017 0.003
H 0.784 1.977 -0.026 -0.146 0.368 -0.039

Bond to hydrogen, length, relaxed length, force on H away from its neighbour:
C1–H8 1.065 1.089 0.870
C1–H9 1.114 1.089 -0.814
C1–H10 1.104 1.091 -0.408
C2–H11 1.123 1.091 -0.890
C3–H12 1.063 1.086 0.851
C3–H13 1.086 1.093 0.247
C7–H14 1.095 1.092 -0.060
C7–H15 1.074 1.085 0.300

## OO[C@H]1CCC[C@H](O)C1

Energy above the relaxed shape: 2.832 eV

21
positions, forces
O 2.543 -0.210 1.977 -2.731 1.770 -0.302
O 1.364 -1.053 1.682 -0.088 -0.919 0.836
C 0.633 -0.564 0.542 7.175 4.105 0.191
C -0.337 -1.533 0.148 2.147 -2.474 -1.671
C -0.919 -0.999 -1.109 -5.669 0.178 -0.418
C -1.686 0.427 -0.880 3.122 -1.292 2.798
C -0.502 1.420 -0.302 -4.263 2.229 -3.105
O 0.339 1.695 -1.583 -4.001 -3.061 1.556
C 0.210 0.936 0.958 -0.072 -2.911 -5.550
H 3.176 -0.867 1.901 1.987 -1.977 -0.246
H 1.537 -0.466 -0.271 -2.372 0.038 1.330
H -0.916 -1.535 0.998 -2.471 -0.951 1.474
H 0.240 -2.574 -0.011 -1.519 2.199 0.461
H -1.793 -1.648 -1.498 1.371 0.467 0.691
H -0.269 -0.954 -1.933 1.216 0.363 -0.682
H -2.086 0.768 -1.811 -0.140 0.455 -0.302
H -2.498 0.322 -0.061 1.253 0.081 -1.401
H -1.154 2.419 -0.135 1.905 -1.754 -0.061
H 0.968 2.209 -1.212 3.434 2.668 1.196
H -0.494 0.856 1.697 -1.364 0.251 2.221
H 1.064 1.534 1.070 1.082 0.535 0.984

Bond to hydrogen, length, relaxed length, force on H away from its neighbour:
O1–H10 0.915 0.964 2.813
C3–H11 1.220 1.094 -2.641
C4–H12 1.028 1.094 2.611
C4–H13 1.201 1.091 -2.697
C5–H14 1.156 1.091 -1.531
C5–H15 1.050 1.091 1.303
C6–H16 1.069 1.089 0.460
C6–H17 1.158 1.093 -1.877
C7–H18 1.205 1.095 -2.494
O8–H19 0.893 0.960 4.451
C9–H20 1.024 1.093 2.522
C9–H21 1.049 1.091 1.291